Bond dissociation enthalpies (computed, gas phase, 298.15 K, some bonds left out, from a machine-learned potential, ±0.5 kcal/mol)

O=C(C=Cc1ccc(C(F)(F)F)cc1)OCCO

| bond | radicals formed | bond dissociation enthalpy (kcal/mol) |
| --- | --- | --- |
| C-C | [CH2]OC(=O)C=Cc1ccc(C(F)(F)F)cc1 + [CH2]O | 86.9 |
| C-O | [O]C(=O)C=Cc1ccc(C(F)(F)F)cc1 + [CH2]CO | 91.2 |
| C-H | O=C(C=Cc1ccc(C(F)(F)F)cc1)OC[CH]O + [H] | 91.3 |
| C-O | [CH2]COC(=O)C=Cc1ccc(C(F)(F)F)cc1 + [OH] | 95.8 |
| C-H | O=C(C=Cc1ccc(C(F)(F)F)cc1)O[CH]CO + [H] | 99.1 |
| C-O | O=[C]C=Cc1ccc(C(F)(F)F)cc1 + [O]CCO | 99.9 |
| C-H | O=C(C=[C]c1ccc(C(F)(F)F)cc1)OCCO + [H] | 104.8 |
| C-C | O=[C]OCCO + [CH]=Cc1ccc(C(F)(F)F)cc1 | 106.3 |
| O-H | [O]CCOC(=O)C=Cc1ccc(C(F)(F)F)cc1 + [H] | 106.8 |
| C-C | O=C(C=Cc1cc[c]cc1)OCCO + F[C](F)F | 110.1 |
| C-H | O=C([C]=Cc1ccc(C(F)(F)F)cc1)OCCO + [H] | 112.7 |
| C-H | O=C(C=Cc1[c]cc(C(F)(F)F)cc1)OCCO + [H] | 112.9 |
| C-H | O=C(C=Cc1c[c]c(C(F)(F)F)cc1)OCCO + [H] | 114.3 |
| C-F | O=C(C=Cc1ccc([C](F)F)cc1)OCCO + [F] | 116.3 |
| C-C | [CH]=CC(=O)OCCO + FC(F)(F)c1cc[c]cc1 | 119.1 |

Cc1ccc(C2CC2C2CO2)cc1

| bond | radicals formed | bond dissociation enthalpy (kcal/mol) |
| --- | --- | --- |
| C-H | [CH2]c1ccc(C2CC2C2CO2)cc1 + [H] | 90.1 |
| C-H | Cc1ccc([C]2CC2C2CO2)cc1 + [H] | 97.9 |
| C-H | Cc1ccc(C2CC2[C]2CO2)cc1 + [H] | 102.2 |
| C-C | [CH3] + [c]1ccc(C2CC2C2CO2)cc1 | 104.2 |
| C-H | Cc1ccc(C2CC2C2[CH]O2)cc1 + [H] | 104.6 |
| C-C | Cc1ccc(C2[CH]C2)cc1 + [CH]1CO1 | 105.4 |
| C-H | Cc1ccc(C2C[C]2C2CO2)cc1 + [H] | 106.4 |
| C-H | Cc1ccc(C2[CH]C2C2CO2)cc1 + [H] | 109.4 |
| C-H | Cc1[c]cc(C2CC2C2CO2)cc1 + [H] | 113.1 |
| C-C | Cc1cc[c]cc1 + [CH]1CC1C1CO1 | 113.5 |
| C-H | Cc1c[c]c(C2CC2C2CO2)cc1 + [H] | 113.6 |

COCCCCCS

| bond | radicals formed | bond dissociation enthalpy (kcal/mol) |
| --- | --- | --- |
| C-S | [CH2]CCCCOC + [SH] | 74.8 |
| C-C | [CH2]CCCOC + [CH2]S | 83.2 |
| C-O | [CH3] + [O]CCCCCS | 83.7 |
| C-O | C[O] + [CH2]CCCCS | 86.1 |
| C-C | [CH2]OC + [CH2]CCCS | 86.5 |
| S-H | COCCCCC[S] + [H] | 86.8 |
| C-C | [CH2]CCOC + [CH2]CS | 88.4 |
| C-C | [CH2]COC + [CH2]CCS | 89.8 |
| C-H | COCCCC[CH]S + [H] | 94.0 |
| C-H | CO[CH]CCCCS + [H] | 95.2 |
| C-H | [CH2]OCCCCCS + [H] | 96.1 |
| C-H | COCCC[CH]CS + [H] | 98.0 |
| C-H | COCC[CH]CCS + [H] | 99.1 |
| C-H | COC[CH]CCCS + [H] | 100.0 |

CC(=O)CN(C)C(=O)CC(=O)O

| bond | radicals formed | bond dissociation enthalpy (kcal/mol) |
| --- | --- | --- |
| C-C | C[C]=O + [CH2]N(C)C(=O)CC(=O)O | 76.5 |
| C-C | CC(=O)CN(C)[C]=O + [CH2]C(=O)O | 83.6 |
| C-N | [CH2]C(C)=O + C[N]C(=O)CC(=O)O | 85.8 |
| C-C | [CH3] + CN(C[C]=O)C(=O)CC(=O)O | 86.5 |
| C-H | CC(=O)[CH]N(C)C(=O)CC(=O)O + [H] | 87.8 |
| C-C | [CH2]C(=O)N(C)CC(C)=O + O=[C]O | 90.2 |
| C-N | CC(=O)C[N]C(=O)CC(=O)O + [CH3] | 91.7 |
| C-H | CC(=O)CN(C)C(=O)[CH]C(=O)O + [H] | 93.4 |
| C-H | [CH2]N(CC(C)=O)C(=O)CC(=O)O + [H] | 94.4 |
| C-N | C[N]CC(C)=O + O=[C]CC(=O)O | 95.3 |
| C-H | [CH2]C(=O)CN(C)C(=O)CC(=O)O + [H] | 98.2 |
| C-O | CC(=O)CN(C)C(=O)C[C]=O + [OH] | 111.4 |
| O-H | CC(=O)CN(C)C(=O)CC([O])=O + [H] | 112.8 |

CC#CC=[O+][O-]

| bond | radicals formed | bond dissociation enthalpy (kcal/mol) |
| --- | --- | --- |
| C-H | [CH2]C#CC=[O+][O-] + [H] | 76.1 |
| C-H | CC#C[C]=[O+][O-] + [H] | 107.4 |
| C-C | [CH3] + [C]#CC=[O+][O-] | 112.1 |

CC1CC(O)C(=O)O1

| bond | radicals formed | bond dissociation enthalpy (kcal/mol) |
| --- | --- | --- |
| C-H | CC1C[C](O)C(=O)O1 + [H] | 85.2 |
| C-O | CC1C[CH]C(=O)O1 + [OH] | 90.3 |
| C-C | [CH3] + O=C1O[CH]CC1O | 91.1 |
| C-H | C[C]1CC(O)C(=O)O1 + [H] | 96.6 |
| C-H | CC1[CH]C(O)C(=O)O1 + [H] | 101.6 |
| C-H | [CH2]C1CC(O)C(=O)O1 + [H] | 103.2 |
| O-H | CC1CC([O])C(=O)O1 + [H] | 108.4 |

CSC(CC(C)(C)C)C(=O)NCC(C)=O

| bond | radicals formed | bond dissociation enthalpy (kcal/mol) |
| --- | --- | --- |
| C-S | C[S] + CC(=O)CNC(=O)[CH]CC(C)(C)C | 65.8 |
| C-S | [CH3] + CC(=O)CNC(=O)C([S])CC(C)(C)C | 75.3 |
| C-C | CS[CH]C(=O)NCC(C)=O + [CH2]C(C)(C)C | 77.5 |
| C-C | [CH2]NC(=O)C(CC(C)(C)C)SC + C[C]=O | 77.6 |
| C-C | CS[CH]CC(C)(C)C + CC(=O)CN[C]=O | 80.3 |
| C-H | CSC(CC(C)(C)C)C(=O)N[CH]C(C)=O + [H] | 81.3 |
| C-C | CSC(C[C](C)C)C(=O)NCC(C)=O + [CH3] | 84.8 |
| C-H | CS[C](CC(C)(C)C)C(=O)NCC(C)=O + [H] | 85.8 |
| C-C | [CH2]C(SC)C(=O)NCC(C)=O + C[C](C)C | 86.3 |
| C-C | CSC(CC(C)(C)C)C(=O)NC[C]=O + [CH3] | 86.4 |
| C-N | CSC(CC(C)(C)C)C([NH])=O + [CH2]C(C)=O | 91.3 |
| C-H | [CH2]SC(CC(C)(C)C)C(=O)NCC(C)=O + [H] | 94.4 |
| C-H | [CH2]C(=O)CNC(=O)C(CC(C)(C)C)SC + [H] | 96.3 |
| C-H | CSC([CH]C(C)(C)C)C(=O)NCC(C)=O + [H] | 97.6 |
| C-N | CSC([C]=O)CC(C)(C)C + CC(=O)C[NH] | 98.5 |
| C-H | [CH2]C(C)(C)CC(SC)C(=O)NCC(C)=O + [H] | 101.4 |
| N-H | CSC(CC(C)(C)C)C(=O)[N]CC(C)=O + [H] | 109.2 |

C=CC(C)CCS(C)(=O)=O

| bond | radicals formed | bond dissociation enthalpy (kcal/mol) |
| --- | --- | --- |
| C-S | C=CC(C)CC[S](=O)=O + [CH3] | 71.4 |
| C-S | [CH2]CC(C)C=C + C[S](=O)=O | 72.8 |
| C-C | C=C[CH]C + [CH2]CS(C)(=O)=O | 73.6 |
| C-C | C=C[CH]CCS(C)(=O)=O + [CH3] | 75.5 |
| C-H | C=C[C](C)CCS(C)(=O)=O + [H] | 84.2 |
| C-C | [CH2]C(C)C=C + [CH2]S(C)(=O)=O | 93.9 |
| C-H | C=CC(C)[CH]CS(C)(=O)=O + [H] | 97.7 |
| C-C | [CH]=C + C[CH]CCS(C)(=O)=O | 100.2 |
| C-H | C=CC(C)C[CH]S(C)(=O)=O + [H] | 100.2 |
| C-H | [CH2]C(C=C)CCS(C)(=O)=O + [H] | 102.4 |
| C-H | [CH2]S(=O)(=O)CCC(C)C=C + [H] | 104.6 |
| C-H | C=[C]C(C)CCS(C)(=O)=O + [H] | 107.8 |
| C-H | [CH]=CC(C)CCS(C)(=O)=O + [H] | 111.2 |